# Effects of one substituent (calculated, gas phase, 298.15 K, machine-learned potential, ±2 kJ/mol)

## Deprotonation enthalpy

| substituent | molecule | product | deprotonation enthalpy (kJ/mol) |
| --- | --- | --- | --- |
| nitro | COCC#CC[N+](=O)[O-] | COCC#C[CH-][N+](=O)[O-] | 1412.2 |
| formyl | COCC#CCC=O | COCC#C[CH-]C=O | 1442.7 |
| cyano | COCC#CCC#N | COCC#C[CH-]C#N | 1449.1 |
| acetyl | COCC#CCC(C)=O | COCC#C[CH-]C(C)=O | 1450.5 |
| methylsulfonyl | COCC#CCS(C)(=O)=O | COCC#C[CH-]S(C)(=O)=O | 1453.2 |
| carboxy | COCC#CCC(=O)O | COCC#C[CH-]C(=O)O | 1453.9 |
| methoxycarbonyl | COCC#CCC(=O)OC | COCC#C[CH-]C(=O)OC | 1464.5 |
| carbamoyl | COCC#CCC(N)=O | COCC#C[CH-]C(N)=O | 1474.8 |

## Proton affinity

| substituent | molecule | product | proton affinity (kJ/mol) |
| --- | --- | --- | --- |
| H | COCOCS(C)(=O)=O | C[OH+]COCS(C)(=O)=O | 854.0 |
| methoxy | COCOCOCS(C)(=O)=O | COC[OH+]COCS(C)(=O)=O | 858.5 |
| dihydroxyboryl | CS(=O)(=O)COCOCB(O)O | CS(=O)(=O)COC[OH+]CB(O)O | 861.4 |
| vinyl | C=CCOCOCS(C)(=O)=O | C=CC[OH+]COCS(C)(=O)=O | 862.7 |
| isopropyl | CC(C)COCOCS(C)(=O)=O | CC(C)C[OH+]COCS(C)(=O)=O | 872.5 |
| cyclopropyl | CS(=O)(=O)COCOCC1CC1 | CS(=O)(=O)COC[OH+]CC1CC1 | 879.2 |